## Computed reaction thermochemistry (isolated molecules, 298.15 K, ±3 kJ/mol)

reaction	type	ΔH (kJ/mol)	ΔG (kJ/mol)	log10 K
CC(=O)c1cnccc1F + chlorine, ClCl -> CC(=O)c1cnc(Cl)cc1F + hydrogen chloride, Cl	chlorination of the aromatic ring	-125	-123	21.6
CC(=O)c1cnccc1F + water, O -> CC(O)(O)c1cnccc1F	hydration of the carbonyl group	-15	34	-6.0
CC(=O)c1cnccc1F + methanol, CO -> COC(C)(O)c1cnccc1F	addition of methanol to the carbonyl group	-33	21	-3.7
CC(=O)c1cnccc1F + nitric acid, O[N+](=O)[O-] -> CC(=O)c1cnc([N+](=O)[O-])cc1F + water, O	nitration of the aromatic ring with nitric acid	-110	-105	18.3